## Conformers (calculated, isolated molecules, atoms numbered as in the SMILES, hydrogens last, machine-learned potential, ±0.1 kcal/mol)

### Fc1ccc([C@H]2CC[C@H](F)C2)cc1

conformer: shape, relative energy (kcal/mol)
1: C4-C5-C6-C7 -58°, 0.00
2: C4-C5-C6-C7 -56°, 0.05

### Fc1ccc([C@H]2CC[C@@H](F)C2)cc1

1: C4-C5-C6-C7 -66°, 0.00
2: C4-C5-C6-C7 11°, 1.51
3: C4-C5-C6-C7 -54°, 2.28
4: C4-C5-C6-C7 -130°, 2.62

### N#C[C@H]1CC[C@@H](Br)C1

1: differs in other angles, 0.00
2: differs in other angles, 0.28

### N#C[C@H]1CC[C@H](C(N)=O)C1

1: C5-C6-C7-N8 101°; C6-C7-N8-H17 5°, 0.00
2: C5-C6-C7-N8 102°; C6-C7-N8-H17 8°, 0.03
3: C5-C6-C7-N8 90°; C6-C7-N8-H17 3°, 0.36
4: C5-C6-C7-N8 -34°; C6-C7-N8-H17 18°, 3.38
5: C5-C6-C7-N8 -90°; C6-C7-N8-H17 -20°, 3.44

### N#C[C@H]1CC[C@@H](C(N)=O)C1

1: C5-C6-C7-N8 64°; C6-C7-N8-H17 -2°, 0.00
2: C5-C6-C7-N8 -100°; C6-C7-N8-H17 179°, 0.26
3: C5-C6-C7-N8 -109°; C6-C7-N8-H17 -7°, 0.28
4: C5-C6-C7-N8 -146°; C6-C7-N8-H17 -176°, 0.38
5: C5-C6-C7-N8 -51°; C6-C7-N8-H17 173°, 1.39

### N#C[C@H]1CC[C@@H](F)C1

1: differs in other angles, 0.00
2: differs in other angles, 1.83